Calculated deprotonation enthalpies (gas phase, 298.15 K, ±0.5 kcal/mol)

Nc1ccc(CS)cc1:

ion formed,atom,deprotonation enthalpy (kcal/mol)
Nc1ccc(C[S-])cc1,S,352.3
[NH-]c1ccc(CS)cc1,N,362.3

CSc1c[nH]c(S(C)(=O)=O)n1:

ion formed,atom,deprotonation enthalpy (kcal/mol)
CSc1c[n-]c(S(C)(=O)=O)n1,N,327.8
[CH2-]S(=O)(=O)c1nc(SC)c[nH]1,C,356.1

CC(=O)OCC(=O)Nc1cccc(C(F)(F)F)c1:

ion formed,atom,deprotonation enthalpy (kcal/mol)
CC(=O)OCC(=O)[N-]c1cccc(C(F)(F)F)c1,N,335.6
[CH2-]C(=O)OCC(=O)Nc1cccc(C(F)(F)F)c1,C,347.9
CC(=O)O[CH-]C(=O)Nc1cccc(C(F)(F)F)c1,C,356.5

C#Cc1cccc(NCC(=O)O)c1:

ion formed,atom,deprotonation enthalpy (kcal/mol)
C#Cc1cccc(NCC(=O)[O-])c1,O,330.9
C#Cc1cccc([N-]CC(=O)O)c1,N,340.3
C#Cc1cccc(N[CH-]C(=O)O)c1,C,356.0
[C-]#Cc1cccc(NCC(=O)O)c1,C,366.8